Computed geometry of CCCC(=O)SCC(F)(F)F, C6H9F3OS (gas phase, Å, at the energy minimum)

Rotational constants (GHz): 1.708, 0.521, 0.490

20
CCCC(=O)SCC(F)(F)F
S 0.8879 -1.2456 -0.8785
H -3.4029 0.7071 -0.5366
C 2.8368 -0.6263 0.9613
F 2.8873 -1.8853 1.4092
C -2.1661 0.2364 1.1658
H 3.2635 -1.1179 -1.0556
H 2.5014 0.4806 -0.8175
H -2.4214 -0.8227 1.2077
O 0.4674 1.3651 -0.8804
C -0.0349 0.2783 -1.0028
C -2.3573 0.7898 -0.2392
H -1.1321 0.3435 1.4947
H -1.7250 -1.0102 -1.2789
C 2.5058 -0.5639 -0.5089
H -1.6975 0.4492 -2.2740
F 4.0361 -0.0761 1.1849
H -2.0966 1.8477 -0.2643
F 1.9475 0.0292 1.7076
C -1.5031 0.0582 -1.2738
H -2.7969 0.7630 1.8793